**Computed bond strengths of CCCC(N)CSC (gas phase, 298.15 K, ±1.9 kJ/mol)**

bond: radicals formed | bond dissociation enthalpy (kJ/mol)
- C-H: [CH2]CCC(N)CSC + hydrogen atom, [H] | 422.1
- N-H: CCCC([NH])CSC + hydrogen atom, [H] | 419.0
- C-H: CC[CH]C(N)CSC + hydrogen atom, [H] | 416.3
- C-H: C[CH]CC(N)CSC + hydrogen atom, [H] | 409.8
- C-H: [CH2]SCC(N)CCC + hydrogen atom, [H] | 393.3
- C-H: CCCC(N)[CH]SC + hydrogen atom, [H] | 393.2
- C-H: CCC[C](N)CSC + hydrogen atom, [H] | 376.7
- C-C: methyl radical, [CH3] + [CH2]CC(N)CSC | 370.6
- C-C: ethyl radical, [CH2]C + [CH2]C(N)CSC | 369.6
- C-N: CCC[CH]CSC + amino radical, [NH2] | 357.1
- C-C: [CH2]CC + CSC[CH]N | 336.5
- C-C: CCC[CH]N + [CH2]SC | 318.2
- C-S: [CH2]C(N)CCC + C[S] | 310.7
- C-S: CCCC(N)C[S] + methyl radical, [CH3] | 305.3